Bond dissociation enthalpy by substituent (computed, gas phase, 298.15 K, ±0.03 eV)

| substituent | molecule | product | bond dissociation enthalpy (eV) |
| --- | --- | --- | --- |
| benzyl | C#Cc1ccc(Cc2ccccc2)cc1 | C#Cc1c[c]c(Cc2ccccc2)cc1 + [H] | 4.906 |
| sulfooxy | C#Cc1ccc(OS(=O)(=O)O)cc1 | C#Cc1c[c]c(OS(=O)(=O)O)cc1 + [H] | 5.010 |
| dimethoxyphosphoryl | C#Cc1ccc(P(=O)(OC)OC)cc1 | C#Cc1c[c]c(P(=O)(OC)OC)cc1 + [H] | 4.919 |
| hydroxy | C#Cc1ccc(O)cc1 | C#Cc1c[c]c(O)cc1 + [H] | 4.921 |
| methylperoxy | C#Cc1ccc(OOC)cc1 | C#Cc1c[c]c(OOC)cc1 + [H] | 4.962 |